Electron affinities of radicals (calculated, isolated molecules, 298.15 K, machine-learned potential, ±0.02 eV)

| radical | anion | electron affinity (eV) |
| --- | --- | --- |
| CC(C=O)C[CH]C(=O)O | CC(C=O)C[CH-]C(=O)O | 2.048 |
| CC(C=O)CCC([O])=O | CC(C=O)CCC(=O)[O-] | 3.660 |